# Conformers of COC(=O)CCCCCC#N (computed, gas phase, atoms numbered as in the SMILES, hydrogens last, ±0.4 kJ/mol)

conformer	shape	energy above the lowest (kJ/mol)
1	C1-O2-C3-O4 1°; O2-C3-C5-C6 142°; C3-C5-C6-C7 -81°; C5-C6-C7-C8 58°; C6-C7-C8-C9 66°	0.00
2	C1-O2-C3-O4 0°; O2-C3-C5-C6 -168°; C3-C5-C6-C7 70°; C5-C6-C7-C8 -172°; C6-C7-C8-C9 -59°	0.20
3	C1-O2-C3-O4 -1°; O2-C3-C5-C6 172°; C3-C5-C6-C7 -70°; C5-C6-C7-C8 180°; C6-C7-C8-C9 -180°	0.57
4	C1-O2-C3-O4 0°; O2-C3-C5-C6 -178°; C3-C5-C6-C7 -179°; C5-C6-C7-C8 -179°; C6-C7-C8-C9 -179°	1.18